# Deprotonation enthalpies (computed, gas phase, 298.15 K, ±1.9 kJ/mol)

## N#CC(CCl)N=O

ion formed,atom,deprotonation enthalpy (kJ/mol)
N#C[C-](CCl)N=O,C,1310

## N#CCC(CBr)N=O

ion formed,atom,deprotonation enthalpy (kJ/mol)
N#C[CH-]C(CBr)N=O,C,1458

## N#CCCC(C#N)N=O

ion formed,atom,deprotonation enthalpy (kJ/mol)
N#CCC[C-](C#N)N=O,C,1299
N#C[CH-]CC(C#N)N=O,C,1478

## N#CCCC(CN)N=O

ion formed,atom,deprotonation enthalpy (kJ/mol)
N#C[CH-]CC(CN)N=O,C,1512

## N#CCCCN=O

ion formed,atom,deprotonation enthalpy (kJ/mol)
N#C[CH-]CCN=O,C,1522